# Enthalpies of homolysis of OC1CCC(Cl)C1 (calculated, gas phase, 298.15 K, ±0.4 kcal/mol)

bond: radicals formed, enthalpy of homolysis (kcal/mol)
- C-Cl: OC1C[CH]CC1 + [Cl], 83.5
- C-O: [OH] + ClC1C[CH]CC1, 93.3
- C-H: O[C]1CCC(Cl)C1 + [H], 94.3
- C-H: OC1CC[C](Cl)C1 + [H], 95.5
- C-H: OC1C[CH]C(Cl)C1 + [H], 95.7
- C-H: OC1[CH]C(Cl)CC1 + [H], 97.0
- C-H: OC1[CH]CC(Cl)C1 + [H], 97.3
- O-H: [O]C1CCC(Cl)C1 + [H], 105.5